Reaction enthalpies from bond strengths (calculated, isolated molecules, 298.15 K, bond dissociation enthalpies in kJ/mol, ±3 kJ/mol)

C[Si](C)(C)CC(C(=O)O)C1CCC1 + chloromethane (CCl) -> CC(C(=O)O)C1CCC1 + C[Si](C)(C)CCl; broken C-C in C[Si](C)(C)CC(C(=O)O)C1CCC1 333.3, C-Cl in chloromethane (CCl) 349.7; formed C-C in CC(C(=O)O)C1CCC1 344.8, C-Cl in C[Si](C)(C)CCl 342.4; ΔH 683.0 - 687.2 = -4.2 kJ/mol

O=C(CN[N+](=O)[O-])OCc1ccccc1 + chlorine (ClCl) -> O=C(CN[N+](=O)[O-])OCCl + chlorobenzene (Clc1ccccc1); broken C-C in O=C(CN[N+](=O)[O-])OCc1ccccc1 430.9, Cl-Cl in chlorine (ClCl) 242.0; formed C-Cl in O=C(CN[N+](=O)[O-])OCCl 345.8, C-Cl in chlorobenzene (Clc1ccccc1) 405.4; ΔH 672.9 - 751.2 = -78.3 kJ/mol

Sc1cccnc1Cl + ammonia (N) -> NCl + 3-mercaptopyridine (Sc1cccnc1); broken Cl-C in Sc1cccnc1Cl 387.6, N-H in ammonia (N) 448.6; formed Cl-N in NCl 256.4, C-H in 3-mercaptopyridine (Sc1cccnc1) 447.7; ΔH 836.2 - 704.1 = 132.1 kJ/mol